Bond strengths (calculated, isolated molecules, 298.15 K, some bonds left out, ±0.6 kcal/mol):

**NNc1c(C=Nc2ccnnc2)ccc(N)c1C(=O)O**

bond: radicals formed, bond dissociation enthalpy (kcal/mol)
N-N: amino radical ([NH2]) + [NH]c1c(C=Nc2ccnnc2)ccc(N)c1C(=O)O, 48.8
N-H: [NH]Nc1c(C=Nc2ccnnc2)ccc(N)c1C(=O)O + hydrogen atom ([H]), 81.0
C-N: [NH]N + Nc1ccc(C=Nc2ccnnc2)[c]c1C(=O)O, 83.0
N-H: N[N]c1c(C=Nc2ccnnc2)ccc(N)c1C(=O)O + hydrogen atom ([H]), 84.3
C-N: [N]=Cc1ccc(N)c(C(=O)O)c1NN + [c]1ccnnc1, 93.9
N-H: [NH]c1ccc(C=Nc2ccnnc2)c(NN)c1C(=O)O + hydrogen atom ([H]), 96.5
C-H: NNc1c([C]=Nc2ccnnc2)ccc(N)c1C(=O)O + hydrogen atom ([H]), 99.1
C-C: NNc1[c]c(N)ccc1C=Nc1ccnnc1 + O=[C]O, 104.7
C-O: NNc1c(C=Nc2ccnnc2)ccc(N)c1[C]=O + hydroxyl radical ([OH]), 105.0
C-H: NNc1c(C=Nc2[c]nncc2)ccc(N)c1C(=O)O + hydrogen atom ([H]), 108.3
C-H: NNc1c(C=Nc2c[c]nnc2)ccc(N)c1C(=O)O + hydrogen atom ([H]), 108.3
C-N: NNc1c(C(=O)O)[c]ccc1C=Nc1ccnnc1 + amino radical ([NH2]), 108.3
C-C: NNc1[c]ccc(N)c1C(=O)O + [CH]=Nc1ccnnc1, 110.2
C-H: NNc1c(C=Nc2[c]cnnc2)ccc(N)c1C(=O)O + hydrogen atom ([H]), 111.4
C-H: NNc1c(C=Nc2ccnnc2)[c]cc(N)c1C(=O)O + hydrogen atom ([H]), 112.7
C-H: NNc1c(C=Nc2ccnnc2)c[c]c(N)c1C(=O)O + hydrogen atom ([H]), 114.9

**CCOCCc1ccccc1**

C-C: [CH2]OCC + benzyl radical ([CH2]c1ccccc1), 74.7
C-O: ethyl radical ([CH2]C) + [O]CCc1ccccc1, 85.9
C-O: CC[O] + [CH2]Cc1ccccc1, 86.7
C-C: methyl radical ([CH3]) + [CH2]OCCc1ccccc1, 87.4
C-H: CCOC[CH]c1ccccc1 + hydrogen atom ([H]), 89.4
C-H: C[CH]OCCc1ccccc1 + hydrogen atom ([H]), 95.2
C-H: CCO[CH]Cc1ccccc1 + hydrogen atom ([H]), 95.2
C-H: [CH2]COCCc1ccccc1 + hydrogen atom ([H]), 102.5
C-C: [CH2]COCC + phenyl radical ([c]1ccccc1), 103.6
C-H: CCOCCc1[c]cccc1 + hydrogen atom ([H]), 112.5
C-H: CCOCCc1c[c]ccc1 + hydrogen atom ([H]), 112.5
C-H: CCOCCc1cc[c]cc1 + hydrogen atom ([H]), 112.9

**CC(C)C1CN(N)CCO1**

N-N: CC(C)C1C[N]CCO1 + amino radical ([NH2]), 59.9
N-H: CC(C)C1CN([NH])CCO1 + hydrogen atom ([H]), 78.5
C-C: isopropyl radical (C[CH]C) + NN1C[CH]OCC1, 83.0
C-C: methyl radical ([CH3]) + C[CH]C1CN(N)CCO1, 85.1
C-H: CC(C)C1CN(N)[CH]CO1 + hydrogen atom ([H]), 90.0
C-H: CC(C)C1[CH]N(N)CCO1 + hydrogen atom ([H]), 90.0
C-H: CC(C)[C]1CN(N)CCO1 + hydrogen atom ([H]), 92.6
C-H: CC(C)C1CN(N)C[CH]O1 + hydrogen atom ([H]), 93.4
C-H: C[C](C)C1CN(N)CCO1 + hydrogen atom ([H]), 93.6
C-H: [CH2]C(C)C1CN(N)CCO1 + hydrogen atom ([H]), 97.8

**OB(O)COC1CC2SCCCC2N1**

C-O: [CH2]B(O)O + [O]C1CC2SCCCC2N1, 82.1
C-O: [O]CB(O)O + [CH]1CC2SCCCC2N1, 84.1
C-H: OB(O)[CH]OC1CC2SCCCC2N1 + hydrogen atom ([H]), 90.4
C-H: OB(O)COC1C[C]2SCCCC2N1 + hydrogen atom ([H]), 91.4
C-H: OB(O)COC1CC2SCCC[C]2N1 + hydrogen atom ([H]), 93.3
C-H: OB(O)COC1CC2S[CH]CCC2N1 + hydrogen atom ([H]), 95.1
C-H: OB(O)CO[C]1CC2SCCCC2N1 + hydrogen atom ([H]), 95.8
N-H: OB(O)COC1CC2SCCCC2[N]1 + hydrogen atom ([H]), 96.8
C-H: OB(O)COC1CC2SC[CH]CC2N1 + hydrogen atom ([H]), 98.5
C-H: OB(O)COC1CC2SCC[CH]C2N1 + hydrogen atom ([H]), 100.2
C-H: OB(O)COC1[CH]C2SCCCC2N1 + hydrogen atom ([H]), 100.6
C-B: O[B]O + [CH2]OC1CC2SCCCC2N1, 102.7
O-H: [O]B(O)COC1CC2SCCCC2N1 + hydrogen atom ([H]), 116.0
B-O: hydroxyl radical ([OH]) + O[B]COC1CC2SCCCC2N1, 154.1

**CC(=O)OOC(=O)COc1ccccc1**

O-O: CC([O])=O + [O]C(=O)COc1ccccc1, 35.6
C-O: [CH2]C(=O)OOC(C)=O + phenoxy radical ([O]c1ccccc1), 59.5
C-O: CC(=O)O[O] + O=[C]COc1ccccc1, 84.1
C-O: acetyl radical (C[C]=O) + [O]OC(=O)COc1ccccc1, 86.3
C-H: CC(=O)OOC(=O)[CH]Oc1ccccc1 + hydrogen atom ([H]), 89.3
C-H: [CH2]C(=O)OOC(=O)COc1ccccc1 + hydrogen atom ([H]), 98.9
C-O: CC(=O)OOC(=O)C[O] + phenyl radical ([c]1ccccc1), 102.7
C-H: CC(=O)OOC(=O)COc1[c]cccc1 + hydrogen atom ([H]), 112.6
C-H: CC(=O)OOC(=O)COc1c[c]ccc1 + hydrogen atom ([H]), 112.8
C-H: CC(=O)OOC(=O)COc1cc[c]cc1 + hydrogen atom ([H]), 113.1

**CC(C)(C)C1CC([N+](=O)[O-])OC1=O**

C-N: CC(C)(C)C1C[CH]OC1=O + O=[N+][O-], 59.3
C-C: tert-butyl radical (C[C](C)C) + O=C1[CH]CC([N+](=O)[O-])O1, 82.9
C-C: methyl radical ([CH3]) + C[C](C)C1CC([N+](=O)[O-])OC1=O, 86.9
C-H: CC(C)(C)[C]1CC([N+](=O)[O-])OC1=O + hydrogen atom ([H]), 92.0
C-H: CC(C)(C)C1C[C]([N+](=O)[O-])OC1=O + hydrogen atom ([H]), 95.9
C-H: CC(C)(C)C1[CH]C([N+](=O)[O-])OC1=O + hydrogen atom ([H]), 99.5
C-H: [CH2]C(C)(C)C1CC([N+](=O)[O-])OC1=O + hydrogen atom ([H]), 102.8